Geometry of CSc1ccc(COP(C)C)cc1C#Cc1ncno1, C14H15N2O2PS (calculated, isolated molecules, Å, at the energy minimum):

Rotational constants (GHz): 0.429, 0.133, 0.114

35
CSc1ccc(COP(C)C)cc1C#Cc1ncno1 C14H15N2O2PS
C 0.45 -4.55 -2.46
C 0.52 0.88 0.89
C -2.84 2.34 2.62
H 0.07 -1.12 1.49
H -0.91 -2.10 -1.85
H 3.16 -2.75 0.10
N -3.67 1.76 3.43
H -0.16 -1.81 -3.44
O -3.18 3.60 2.31
C 0.01 -1.83 -2.37
N -4.36 3.87 3.01
H 2.01 -2.90 1.45
H -0.53 4.59 -1.12
H -1.17 3.07 -0.47
C -0.32 3.53 -0.96
H -5.46 2.64 4.27
S 1.15 3.48 0.09
C 0.78 -0.48 0.98
C 2.56 1.18 -0.35
C 2.82 -0.19 -0.25
H 0.31 -0.83 -2.05
C -4.59 2.75 3.64
H 1.07 -5.42 -2.24
O 1.18 -3.20 -0.36
C -1.67 1.81 2.04
C 1.41 1.73 0.21
H 3.70 -0.60 -0.71
P 1.34 -3.03 -2.01
C -0.66 1.40 1.51
H 3.24 1.83 -0.88
H -0.12 3.05 -1.92
C 1.93 -1.03 0.41
H -0.48 -4.63 -1.90
H 0.24 -4.54 -3.53
C 2.14 -2.52 0.44